## Calculated reaction enthalpies from bond strengths (isolated molecules, 298.15 K, bond dissociation enthalpies in kJ/mol, ±2 kJ/mol)

CCc1nc(-c2ccccc2)c[nH]1 + OO → OCc1nc(-c2ccccc2)c[nH]1 + CO; broken C-C in CCc1nc(-c2ccccc2)c[nH]1 323.3, O-O in OO 209.5; formed C-O in OCc1nc(-c2ccccc2)c[nH]1 341.4, C-O in CO 384.1; ΔH 532.8 - 725.5 = -192.7 kJ/mol

Nc1ccc(CN(C=O)C[SiH3])cc1 + [H][H] → CN(C=O)C[SiH3] + Nc1ccccc1; broken C-C in Nc1ccc(CN(C=O)C[SiH3])cc1 408.4, H-H in [H][H] 435.4; formed C-H in CN(C=O)C[SiH3] 389.7, C-H in Nc1ccccc1 475.5; ΔH 843.8 - 865.2 = -21.4 kJ/mol

CCCCCCCO + O → OCO + CCCCCC; broken C-C in CCCCCCCO 360.0, O-H in O 496.4; formed C-O in OCO 412.8, C-H in CCCCCC 424.0; ΔH 856.4 - 836.8 = 19.6 kJ/mol

CC(=O)[N+](=O)[O-] + Cl → CC(=O)Cl + O=[NH+][O-]; broken C-N in CC(=O)[N+](=O)[O-] 214.6, Cl-H in Cl 431.1; formed C-Cl in CC(=O)Cl 352.4, N-H in O=[NH+][O-] 294.5; ΔH 645.7 - 646.9 = -1.2 kJ/mol

COC(=O)CC(N)(C#N)Cc1ccccc1 + Br → Brc1ccccc1 + COC(=O)CC(C)(N)C#N; broken C-C in COC(=O)CC(N)(C#N)Cc1ccccc1 440.2, Br-H in Br 364.7; formed C-Br in Brc1ccccc1 343.3, C-H in COC(=O)CC(C)(N)C#N 434.7; ΔH 804.9 - 778.0 = 26.9 kJ/mol

Cc1ccc([N+](=O)[O-])nn1 + O → Cc1ccc(O)nn1 + O=[NH+][O-]; broken C-N in Cc1ccc([N+](=O)[O-])nn1 272.9, O-H in O 496.4; formed C-O in Cc1ccc(O)nn1 482.5, N-H in O=[NH+][O-] 294.5; ΔH 769.3 - 777.0 = -7.7 kJ/mol